**Calculated enthalpies of isomers of C4H10BNO2 (gas phase, 298.15 K, from a machine-learned potential, ±1.5 kJ/mol)**

| isomer | enthalpy above the lowest of these (kJ/mol) |
| --- | --- |
| OB(O)N1CCCC1 | 0.0 |
| OB(O)[C@@H]1CCNC1 | 95.4 |
| OB(O)[C@@H]1CCCN1 | 101.8 |
| NC1(B(O)O)CCC1 | 148.6 |